Calculated geometry (gas phase, Å, at the energy minimum):

25
C9H13NOS
C 4.7074 2.5696 2.9289
C 0.0934 -0.0421 -0.5599
C 1.8666 0.5112 1.1028
H -3.4456 -1.3259 -3.6817
C -4.2511 -1.5622 -2.9893
H 4.0025 3.3957 2.9624
H 5.3558 2.6619 2.0604
H 1.3455 0.0136 1.9112
H 3.5876 1.6256 0.5825
C 1.2762 0.5178 -0.2155
O -4.4021 -2.4176 -0.7601
C -0.7923 -0.7645 0.3240
H -2.5974 -1.8271 0.6824
H 1.8407 1.0270 -0.9879
C 3.0466 1.1023 1.3646
H -0.4955 -0.9042 1.3527
H -4.9577 -0.7333 -2.9798
H -2.0694 -0.7270 -2.0191
N -2.5492 -1.2192 -1.2882
S 3.8441 0.9879 2.9092
C -1.9808 -1.2923 -0.0229
H -4.7761 -2.4506 -3.3255
C -3.7638 -1.7943 -1.5822
H 5.3184 2.5807 3.8278
H -0.2036 0.0669 -1.5967
SMILES: CS/C=C/C=C\C=C/NC(C)=O

25
C9H13NOS
H 4.0843 2.6063 -1.0789
H -3.5153 -2.9708 0.1871
C -3.1692 -2.0693 -0.3058
H 2.4546 -0.7289 2.0921
H 3.5976 1.0838 1.3833
H -4.1729 0.4237 -2.8176
H 0.2723 0.0799 0.1121
C -1.9687 -1.5495 0.0112
H 0.6380 -2.2595 2.1458
C 2.3810 1.8992 -0.0175
H 2.9638 3.8650 -0.5625
H -3.3290 0.7064 -1.2825
C -1.1103 -2.1601 1.0029
H -1.4846 -3.0626 1.4718
C 1.9590 -0.1443 1.3281
O 1.3340 1.8808 -0.6345
H -2.5605 -0.2713 -2.5601
N 2.7104 0.9659 0.9309
H 4.0684 3.1197 0.6134
C 0.1016 -1.7008 1.3868
H -1.6235 -0.6496 -0.4785
C 0.7517 -0.5170 0.8698
C 3.4462 2.9407 -0.2615
C -3.5023 -0.0113 -2.0816
S -4.3264 -1.4763 -1.4544
SMILES: CS/C=C/C=C\C=C\NC(C)=O

26
C9H15PS
C -0.9169 0.4047 -0.3754
C 2.8368 -1.0093 2.4418
H -2.4502 3.4998 -2.2291
H 0.3668 -0.1713 1.8979
S 4.4887 -1.4785 2.7290
H 2.9487 -0.9345 0.3412
H 5.3294 -2.4215 4.7182
C 0.9799 -0.3126 1.0127
C -1.4747 0.6828 -1.5678
C 0.4435 -0.0519 -0.1972
H -2.3029 2.4670 -3.6656
H -3.0795 0.0328 -3.8673
C 2.3298 -0.7761 1.2178
H -4.7492 0.3609 -3.3638
H -1.5151 0.5245 0.5233
H -3.8378 -0.9378 -2.5886
C -3.7609 0.0608 -3.0154
H 3.9620 -1.3565 5.0757
H 1.0478 -0.1844 -1.0889
H -0.8756 0.5636 -2.4706
H 2.2249 -0.8609 3.3254
C 4.3324 -2.1259 4.4025
H -3.8906 3.0720 -3.1548
P -3.1894 1.2395 -1.7229
H 3.6783 -2.9933 4.4242
C -2.9264 2.7062 -2.8023
SMILES: CS/C=C/C=C/C=C/P(C)C